Geometry and vibrations, computed (gas phase, Å, at the energy minimum)

C=C[C@H](Cl)O/C=C\C(C)(C)C, C9H15ClO

Harmonic vibrations (cm^-1): 13, 38, 76, 84, 113, 202, 226, 244, 263, 275, 295, 298, 345, 371, 384, 393, 460, 468, 569, 626, 705, 733, 763, 793, 922, 926, 950, 954, 955, 962, 965, 1008, 1047, 1058, 1076, 1147, 1202, 1246, 1248, 1266, 1278, 1306, 1312, 1356, 1398, 1399, 1419, 1440, 1471, 1485, 1494, 1495, 1508, 1511, 1527, 1698, 1716, 3025, 3028, 3032, 3079, 3100, 3102, 3104, 3109, 3128, 3131, 3152, 3163, 3185, 3190, 3248
Zero-point energy: 139.0 kcal/mol
Entropy at 298.15 K (vibrations below 60 cm^-1 counted as 60): 475.9 J/(mol K)
Rotational constants (GHz): 1.683, 0.469, 0.420

26
C9H15ClO
H -2.901 0.791 1.020
C -0.258 -1.459 -0.642
H 0.823 1.045 -1.133
O -0.930 0.492 0.524
H 0.795 0.113 -2.634
H -2.202 -1.107 0.129
H -3.573 3.074 1.175
H -2.376 4.375 1.709
H 1.820 -3.144 -1.098
C -1.186 -0.754 -0.001
C 1.288 0.219 -1.667
H 1.871 -1.834 1.056
C 1.905 -0.909 0.479
C 1.190 -1.081 -0.864
C -2.577 3.334 1.507
Cl -1.821 0.049 2.964
H 2.336 0.467 -1.844
C -1.894 0.968 1.397
H 2.917 -1.965 -1.824
C 1.867 -2.204 -1.648
C -1.638 2.406 1.665
H -0.638 2.650 2.000
H 1.444 -0.121 1.071
H 1.385 -2.349 -2.615
H 2.952 -0.649 0.311
H -0.600 -2.407 -1.038

C=C[C@H](Cl)O/C=C\C(C)C, C8H13ClO

Harmonic vibrations (cm^-1): 14, 24, 69, 80, 111, 204, 233, 248, 253, 272, 339, 347, 398, 447, 470, 562, 616, 708, 757, 769, 846, 930, 936, 953, 954, 962, 976, 1007, 1034, 1139, 1148, 1182, 1201, 1214, 1265, 1273, 1312, 1343, 1355, 1359, 1401, 1418, 1441, 1472, 1494, 1497, 1509, 1517, 1699, 1730, 3028, 3029, 3066, 3077, 3099, 3107, 3117, 3120, 3153, 3159, 3183, 3193, 3249
Zero-point energy: 121.6 kcal/mol
Entropy at 298.15 K (vibrations below 60 cm^-1 counted as 60): 458.1 J/(mol K)
Rotational constants (GHz): 1.916, 0.514, 0.450

23
C8H13ClO
H -1.514 1.023 -1.874
H 0.556 2.100 -3.080
C -0.445 -2.149 0.936
H -1.308 -3.193 3.273
Cl 0.123 -3.279 -0.374
C 0.086 2.951 -0.486
C 0.318 -2.428 2.178
H 0.978 3.569 -0.382
O -0.231 -0.836 0.555
C -0.254 -2.949 3.259
H 1.371 -2.181 2.147
H -0.414 2.902 0.481
H -0.586 3.445 -1.190
C -1.063 -0.381 -0.443
H 0.316 -3.151 4.153
H 1.102 1.078 -0.254
C -0.780 0.716 -1.137
C 0.451 1.555 -0.988
H -1.961 -0.966 -0.598
C 1.192 1.641 -2.321
H -1.507 -2.370 1.045
H 1.480 0.653 -2.675
H 2.090 2.250 -2.224

C=C[C@H](Cl)O/C=C/CC(=O)O, C7H9ClO3

Harmonic vibrations (cm^-1): 30, 34, 47, 82, 104, 143, 209, 260, 299, 307, 358, 393, 443, 471, 558, 608, 632, 677, 738, 768, 814, 889, 944, 952, 955, 964, 1008, 1047, 1106, 1157, 1192, 1212, 1248, 1274, 1301, 1312, 1346, 1356, 1378, 1386, 1470, 1475, 1699, 1713, 1824, 3050, 3090, 3135, 3152, 3192, 3209, 3211, 3248, 3775
Zero-point energy: 96.1 kcal/mol
Entropy at 298.15 K (vibrations below 60 cm^-1 counted as 60): 459.7 J/(mol K)
Rotational constants (GHz): 2.061, 0.405, 0.370

20
C7H9ClO3
C 0.424 1.564 0.684
H -0.021 4.833 1.708
H 0.280 -4.336 0.701
H -0.638 -1.991 -2.356
H -0.521 -0.861 0.528
H -1.192 3.407 1.818
H 1.653 3.369 0.646
C -0.806 -2.097 -1.288
Cl 1.513 0.576 1.745
H -0.589 1.269 0.954
O 0.616 -4.034 -1.528
C -0.368 -0.871 -0.541
C 0.681 3.003 0.947
O 0.686 1.307 -0.654
C -0.059 -3.325 -0.832
H 0.437 0.100 -2.240
C 0.237 0.129 -1.179
C -0.225 3.790 1.519
O -0.240 -3.551 0.486
H -1.869 -2.281 -1.119